**Calculated geometry and vibrations of O=N[C@H](CF)CC(F)(F)F, C4H5F4NO (gas phase, Å, at the energy minimum)**

15
O=N[C@H](CF)CC(F)(F)F
O -2.2663 -0.3243 0.6315
N -1.8583 0.5116 -0.1255
C -0.3740 0.4484 -0.4046
C -0.2562 0.2505 -1.8995
F -0.6055 -1.0521 -2.2119
C 0.3843 -0.5956 0.3933
C 0.9160 -0.0470 1.6873
F -0.0458 0.5072 2.4336
F 1.4978 -0.9984 2.4194
F 1.8367 0.9072 1.4718
H -0.0325 1.4636 -0.1875
H 0.7687 0.4132 -2.2280
H -0.9307 0.9192 -2.4314
H -0.2685 -1.4340 0.6247
H 1.2343 -0.9696 -0.1733

Vibrational wavenumbers, cm⁻¹: 43, 62, 85, 109, 163, 223, 266, 327, 389, 418, 534, 553, 586, 637, 720, 805, 868, 909, 940, 1018, 1093, 1127, 1180, 1199, 1242, 1282, 1288, 1329, 1352, 1418, 1436, 1468, 1513, 1620, 3064, 3076, 3094, 3134, 3149
Zero-point energy: 261.5 kJ/mol
Entropy at 298.15 K (vibrations below 60 cm^-1 counted as 60): 416.5 J/(mol K)
Rotational constants (GHz): 2.068, 0.858, 0.740